Vibrations (calculated, gas phase, harmonic)

FC(F)(F)[C@@H]1C[C@@H](NCC2CCCCCC2)O1, C12H20F3NO

Harmonic vibrations (cm^-1): 28, 36, 39, 69, 82, 102, 139, 164, 194, 233, 240, 269, 282, 298, 326, 367, 372, 415, 430, 496, 505, 530, 536, 567, 587, 650, 696, 742, 755, 784, 806, 837, 842, 850, 883, 918, 936, 942, 978, 1003, 1025, 1035, 1045, 1053, 1061, 1072, 1086, 1125, 1149, 1154, 1164, 1189, 1203, 1217, 1218, 1234, 1242, 1262, 1271, 1276, 1303, 1310, 1318, 1324, 1330, 1339, 1359, 1369, 1383, 1392, 1396, 1398, 1406, 1412, 1419, 1433, 1484, 1486, 1492, 1492, 1496, 1496, 1509, 1514, 1534, 2986, 3006, 3018, 3021, 3022, 3027, 3027, 3032, 3052, 3057, 3067, 3069, 3073, 3075, 3081, 3083, 3086, 3099, 3165, 3557
Zero-point energy: 200.2 kcal/mol
Entropy at 298.15 K (vibrations below 60 cm^-1 counted as 60): 542.1 J/(mol K)
Rotational constants (GHz): 0.898, 0.200, 0.187

FC(F)(F)[C@@H]1C[C@H](NCC2CCCCCC2)O1, C12H20F3NO

Harmonic vibrations (cm^-1): 18, 28, 43, 55, 74, 128, 136, 156, 187, 227, 231, 261, 287, 295, 344, 349, 387, 419, 432, 467, 502, 521, 533, 575, 584, 662, 736, 754, 768, 792, 838, 851, 857, 868, 880, 922, 932, 953, 981, 987, 1026, 1043, 1048, 1058, 1072, 1095, 1097, 1117, 1141, 1152, 1171, 1187, 1192, 1216, 1219, 1235, 1247, 1264, 1270, 1277, 1298, 1314, 1319, 1320, 1321, 1331, 1349, 1370, 1372, 1390, 1395, 1400, 1404, 1412, 1424, 1434, 1487, 1492, 1493, 1497, 1498, 1510, 1514, 1516, 1530, 2977, 2997, 3003, 3013, 3021, 3022, 3026, 3031, 3047, 3056, 3058, 3067, 3073, 3080, 3080, 3084, 3088, 3105, 3171, 3514
Zero-point energy: 200.2 kcal/mol
Entropy at 298.15 K (vibrations below 60 cm^-1 counted as 60): 543.8 J/(mol K)
Rotational constants (GHz): 1.151, 0.161, 0.158

O=C(O)c1ccn(B(O)O)n1, C4H5BN2O4

Harmonic vibrations (cm^-1): 52, 80, 112, 125, 223, 229, 311, 411, 468, 512, 534, 571, 626, 627, 660, 670, 698, 713, 787, 815, 904, 975, 997, 1024, 1064, 1073, 1158, 1174, 1269, 1304, 1368, 1422, 1467, 1497, 1518, 1575, 1826, 3272, 3293, 3778, 3778, 3881
Zero-point energy: 69.8 kcal/mol
Entropy at 298.15 K (vibrations below 60 cm^-1 counted as 60): 409.1 J/(mol K)
Rotational constants (GHz): 2.846, 0.628, 0.515